# Computed conformers (isolated molecules, atoms numbered as in the SMILES, hydrogens last, machine-learned potential, ±0.1 kcal/mol)

## COC(=O)[C@@H]1[C@@H](/N=C/C2CC2)[C@@](Cl)(OC(F)(F)F)[C@H]1OC

| conformer | shape | energy above the lowest (kcal/mol) |
| --- | --- | --- |
| 1 | C1-O2-C3-O4 0°; O2-C3-C5-C6 157°; C5-C6-N7-C8 -126°; N7-C8-C9-C10 -22°; C6-C12-O14-C15 -72° | 0.00 |
| 2 | C1-O2-C3-O4 0°; O2-C3-C5-C6 34°; C5-C6-N7-C8 -139°; N7-C8-C9-C10 145°; C6-C12-O14-C15 -175° | 1.00 |
| 3 | C1-O2-C3-O4 0°; O2-C3-C5-C6 158°; C5-C6-N7-C8 -142°; N7-C8-C9-C10 -26°; C6-C12-O14-C15 177° | 1.23 |
| 4 | C1-O2-C3-O4 0°; O2-C3-C5-C6 160°; C5-C6-N7-C8 -132°; N7-C8-C9-C10 46°; C6-C12-O14-C15 -72° | 1.44 |
| 5 | C1-O2-C3-O4 -1°; O2-C3-C5-C6 -37°; C5-C6-N7-C8 -135°; N7-C8-C9-C10 -28°; C6-C12-O14-C15 -71° | 1.47 |

## COC(=O)[C@@H]1[C@@H](/N=C/C2CC2)[C@](Cl)(OC(F)(F)F)[C@H]1OC

| conformer | shape | energy above the lowest (kcal/mol) |
| --- | --- | --- |
| 1 | C1-O2-C3-O4 0°; O2-C3-C5-C6 -117°; C5-C6-N7-C8 -17°; N7-C8-C9-C10 28°; C6-C12-O14-C15 53° | 0.00 |
| 2 | C1-O2-C3-O4 0°; O2-C3-C5-C6 -129°; C5-C6-N7-C8 -128°; N7-C8-C9-C10 38°; C6-C12-O14-C15 50° | 0.29 |
| 3 | C1-O2-C3-O4 0°; O2-C3-C5-C6 -143°; C5-C6-N7-C8 -133°; N7-C8-C9-C10 145°; C6-C12-O14-C15 -167° | 1.95 |
| 4 | C1-O2-C3-O4 -1°; O2-C3-C5-C6 39°; C5-C6-N7-C8 -130°; N7-C8-C9-C10 41°; C6-C12-O14-C15 50° | 2.94 |
| 5 | C1-O2-C3-O4 1°; O2-C3-C5-C6 -8°; C5-C6-N7-C8 -130°; N7-C8-C9-C10 144°; C6-C12-O14-C15 51° | 3.31 |

## COC(=O)[C@@H]1[C@@H](/N=C\C2CC2)[C@@](Cl)(OC(F)(F)F)[C@H]1OC

| conformer | shape | energy above the lowest (kcal/mol) |
| --- | --- | --- |
| 1 | C1-O2-C3-O4 0°; O2-C3-C5-C6 -128°; C5-C6-N7-C8 -89°; N7-C8-C9-C10 -154°; C6-C12-O14-C15 -89° | 0.00 |
| 2 | C1-O2-C3-O4 0°; O2-C3-C5-C6 -132°; C5-C6-N7-C8 -135°; N7-C8-C9-C10 -145°; C6-C12-O14-C15 -88° | 0.86 |
| 3 | C1-O2-C3-O4 0°; O2-C3-C5-C6 -125°; C5-C6-N7-C8 178°; N7-C8-C9-C10 160°; C6-C12-O14-C15 -176° | 1.15 |
| 4 | C1-O2-C3-O4 0°; O2-C3-C5-C6 -129°; C5-C6-N7-C8 -87°; N7-C8-C9-C10 -153°; C6-C12-O14-C15 164° | 1.19 |

## COC(=O)[C@@H]1[C@@H](/N=C\C2CC2)[C@](Cl)(OC(F)(F)F)[C@H]1OC

| conformer | shape | energy above the lowest (kcal/mol) |
| --- | --- | --- |
| 1 | C1-O2-C3-O4 0°; O2-C3-C5-C6 -128°; C5-C6-N7-C8 -88°; N7-C8-C9-C10 -152°; C6-C12-O14-C15 55° | 0.00 |
| 2 | C1-O2-C3-O4 -1°; O2-C3-C5-C6 -135°; C5-C6-N7-C8 -179°; N7-C8-C9-C10 -144°; C6-C12-O14-C15 -158° | 1.54 |
| 3 | C1-O2-C3-O4 0°; O2-C3-C5-C6 -133°; C5-C6-N7-C8 -85°; N7-C8-C9-C10 -155°; C6-C12-O14-C15 -167° | 1.56 |
| 4 | C1-O2-C3-O4 -1°; O2-C3-C5-C6 -135°; C5-C6-N7-C8 174°; N7-C8-C9-C10 -136°; C6-C12-O14-C15 -155° | 1.58 |
| 5 | C1-O2-C3-O4 0°; O2-C3-C5-C6 52°; C5-C6-N7-C8 -79°; N7-C8-C9-C10 -160°; C6-C12-O14-C15 -156° | 3.04 |